Conformers (computed, isolated molecules, atoms numbered as in the SMILES, hydrogens last, ±0.1 kcal/mol):

**CN(C)[C@H]1C=C[C@H](CN)C=C1**

conformer  shape                                                  energy above the lowest (kcal/mol)
1          C1-N2-C4-C5 164°; C6-C7-C8-N9 -62°; C7-C8-N9-H24 -59°  0.00
2          C1-N2-C4-C5 165°; C6-C7-C8-N9 62°; C7-C8-N9-H24 168°   1.33
3          C1-N2-C4-C5 -56°; C6-C7-C8-N9 174°; C7-C8-N9-H24 -56°  1.42
4          C1-N2-C4-C5 -56°; C6-C7-C8-N9 171°; C7-C8-N9-H24 -72°  1.47
5          C1-N2-C4-C5 164°; C6-C7-C8-N9 -66°; C7-C8-N9-H24 57°   1.56

**CN(C)[C@H]1C=C[C@H](S(C)(=O)=O)C=C1**

conformer  shape                               energy above the lowest (kcal/mol)
1          C1-N2-C4-C5 -70°; C6-C7-S8-C9 -63°  0.00
2          C1-N2-C4-C5 -69°; C6-C7-S8-C9 59°   2.35
3          C1-N2-C4-C5 179°; C6-C7-S8-C9 -63°  3.53
4          C1-N2-C4-C5 -179°; C6-C7-S8-C9 65°  6.56

**CN(C)[C@H]1C=C[C@@H]([Si](C)(C)C)C=C1**

conformer  shape                                energy above the lowest (kcal/mol)
1          C1-N2-C4-C5 -57°; C6-C7-Si8-C9 -57°  0.00
2          C1-N2-C4-C5 58°; C6-C7-Si8-C9 -177°  1.20

**CN(C)[C@H]1C=C[C@@H](c2ccc(N)cc2)C=C1**

conformer  shape                                                     energy above the lowest (kcal/mol)
1          C1-N2-C4-C5 68°; C6-C7-C8-C9 48°; C10-C11-N12-H29 -156°   0.00
2          C1-N2-C4-C5 70°; C6-C7-C8-C9 -128°; C10-C11-N12-H29 28°   0.01
3          C1-N2-C4-C5 59°; C6-C7-C8-C9 -119°; C10-C11-N12-H29 -27°  2.02